**Calculated enthalpies of isomers (isolated molecules, 298.15 K)**

C7H14S (±1.5 kJ/mol):

isomer: relative enthalpy (kJ/mol)
SCCCCC1CC1: 22.0
CC(C)(S)CC1CC1: 3.6
CC(C)(C)[C@@H]1C[C@H]1S: 0.0

C13H16O2 (±3 kJ/mol):

O=C(Cc1ccccc1)[C@@H]1CCCOC1: 100.2
CC1(C(=O)Oc2ccccc2)CCCC1: 39.9
O=C(Oc1ccccc1)C1CCCCC1: 24.9
O=C(OC1CCCCC1)c1ccccc1: 0.0

C6H10N2O3 (±0.9 kJ/mol):

N[C@@H]1CCC(=O)[C@H]([N+](=O)[O-])C1: 1.9
N[C@@H]1CCC(=O)[C@@H]([N+](=O)[O-])C1: 0.0